Geometry and vibrations (computed, gas phase, Å, at the energy minimum)

**O=C(O[C@@H]1C[C@@H](O)CC[C@H]2C[C@@H](/C=N/O)N[C@@H]2C1)c1ccncc1, C17H23N3O4**

47
O=C(O[C@@H]1C[C@@H](O)CC[C@H]2C[C@@H](/C=N/O)N[C@@H]2C1)c1ccncc1 C17H23N3O4
H -1.7675 -4.2609 0.7423
H -0.3225 -0.9190 1.2629
H 0.5640 -3.6475 -2.4421
C -1.0252 -1.0398 0.4222
N 2.2468 6.4115 0.0678
C 0.4793 -1.5706 -2.7023
H -3.5869 -2.8007 1.1071
C 1.6263 4.3761 -1.0520
H -1.0984 1.0349 0.0085
O 1.0457 1.6883 -0.9296
C 1.2529 2.2487 0.2671
C -0.7915 0.1310 -0.5190
H 2.0591 -2.8349 -2.0381
H -0.6116 -1.5318 -2.6384
H -2.5939 -0.3339 1.5476
C -1.4637 -3.2571 1.0350
H -1.4308 0.0465 -1.3994
O 1.1662 1.6605 1.3175
N -2.6798 -1.2457 3.6105
C -2.7660 -2.3489 2.9855
H -0.7321 -3.3479 1.8419
H -2.7132 -0.5498 5.3380
H 1.9744 6.2898 -1.9644
H 1.8943 3.8831 2.2754
C 0.9744 -2.7784 -1.9248
H 0.6746 0.5239 -3.0042
O -2.7990 -1.4412 4.9937
C 0.6806 0.2825 -0.9043
H 2.4674 6.3108 2.1085
N -2.4145 -1.0700 0.8765
H -2.9246 -3.2800 3.5265
C 0.5974 -2.8639 -0.4420
C -0.8408 -2.4605 -0.1122
H 2.1337 -0.2465 -2.3965
H 1.2821 -2.2725 0.1695
H 0.5387 -1.1144 -4.6021
C 1.6025 3.6948 0.1595
H 0.7555 -3.8992 -0.1335
C 1.0478 -0.2184 -2.2915
H 1.3963 3.8705 -1.9770
H 1.3008 -0.1818 -0.1406
C 2.2233 5.7398 1.2225
C 1.9509 5.7277 -1.0400
C 1.9074 4.3914 1.3229
C -2.6517 -2.3822 1.4917
O 0.8520 -1.8370 -4.0542
H -1.4805 -2.5773 -0.9923

Vibrational wavenumbers, cm⁻¹: 15, 24, 33, 35, 62, 70, 99, 113, 129, 145, 162, 183, 209, 223, 228, 254, 264, 275, 299, 318, 331, 339, 376, 384, 392, 397, 429, 437, 464, 468, 508, 538, 545, 574, 606, 639, 674, 687, 695, 721, 772, 782, 812, 842, 856, 868, 884, 899, 900, 925, 943, 944, 969, 977, 992, 998, 1007, 1009, 1010, 1035, 1054, 1060, 1085, 1087, 1094, 1098, 1119, 1135, 1141, 1143, 1151, 1153, 1185, 1191, 1207, 1236, 1247, 1250, 1258, 1269, 1275, 1285, 1305, 1314, 1319, 1323, 1327, 1333, 1347, 1355, 1358, 1368, 1380, 1393, 1408, 1414, 1421, 1431, 1440, 1441, 1457, 1477, 1488, 1494, 1499, 1501, 1514, 1528, 1612, 1645, 1706, 1773, 2934, 3010, 3019, 3020, 3030, 3033, 3038, 3043, 3051, 3066, 3082, 3089, 3095, 3106, 3109, 3111, 3178, 3181, 3218, 3224, 3531, 3837, 3843
Zero-point energy: 1039 kJ/mol
Entropy at 298.15 K (vibrations below 60 cm^-1 counted as 60): 646.4 J/(mol K)
Rotational constants (GHz): 0.279, 0.134, 0.096

**O=C(O[C@@H]1C[C@H]1CCn1cccn1)[C@@H]1CCCO1, C13H18N2O3**

36
O=C(O[C@@H]1C[C@H]1CCn1cccn1)[C@@H]1CCCO1 C13H18N2O3
H 1.1893 -3.0148 3.3572
O -2.3303 1.5824 -2.2776
H -2.5421 -0.4720 -2.4240
C 2.1018 2.0661 1.4015
H -2.6838 0.1245 0.4334
C -3.1572 0.4318 -2.4216
H 1.8749 3.1081 1.2370
C 0.6381 -2.3684 0.2151
H -3.5913 1.6213 0.6116
N 1.8718 -1.9040 0.5002
H 2.2685 -1.0628 -1.3275
H -1.9700 2.7727 -0.6691
H -4.8612 1.2052 -1.3709
H 2.6811 1.8427 2.2852
C -4.0663 0.4797 -1.2056
C -0.6646 1.0879 -0.6064
H 3.6382 -1.9105 -0.5843
N 2.2175 -2.1174 1.7825
C 2.8019 -1.2373 -0.3949
H 4.1899 0.3851 -0.3658
C 1.1638 -2.7306 2.3192
H 2.1486 1.6737 -0.7641
H 0.8708 0.2091 1.6155
O -0.1666 0.1840 -1.2231
H 0.2136 -2.2446 -0.7641
H -0.8224 -3.3795 1.5202
H -4.5145 -0.4835 -0.9718
C 1.0518 1.0842 1.0081
C 3.3113 0.0703 0.1997
H 3.6427 -0.1322 1.2178
O -0.1375 1.6609 0.4924
H -3.6758 0.5208 -3.3721
C 2.2943 1.1836 0.1894
C -3.1115 0.9666 -0.1101
C 0.1368 -2.9159 1.3782
C -2.0114 1.7127 -0.9109

Vibrational wavenumbers, cm⁻¹: 20, 24, 49, 54, 62, 79, 91, 110, 169, 191, 214, 243, 276, 312, 330, 360, 367, 422, 462, 535, 595, 629, 660, 680, 712, 718, 758, 763, 791, 831, 850, 868, 881, 886, 894, 922, 932, 934, 943, 968, 975, 980, 1001, 1024, 1047, 1053, 1063, 1072, 1099, 1113, 1117, 1118, 1131, 1146, 1174, 1210, 1219, 1224, 1230, 1247, 1256, 1264, 1291, 1310, 1317, 1329, 1339, 1345, 1359, 1381, 1385, 1407, 1414, 1440, 1444, 1485, 1493, 1493, 1498, 1505, 1510, 1529, 1556, 1805, 3032, 3050, 3060, 3067, 3071, 3100, 3102, 3123, 3125, 3130, 3139, 3148, 3167, 3188, 3244, 3249, 3268, 3286
Zero-point energy: 799 kJ/mol
Entropy at 298.15 K (vibrations below 60 cm^-1 counted as 60): 551.8 J/(mol K)
Rotational constants (GHz): 0.680, 0.280, 0.236

**O=C(O[C@@H]1C[C@H]1CCn1cccn1)[C@H]1CCCO1, C13H18N2O3**

36
O=C(O[C@@H]1C[C@H]1CCn1cccn1)[C@H]1CCCO1 C13H18N2O3
C -0.5909 -0.7993 4.5577
C -0.6927 -0.4455 -3.0194
H 3.7636 1.5629 -3.7387
C 0.3512 -1.5691 3.6509
H -0.0192 -0.2810 5.3262
C -0.5931 1.0741 -2.9899
H -2.0868 -0.2337 3.1000
C -0.2400 -1.0594 -1.7237
C -0.0774 0.4042 2.5404
H -1.3351 -1.4309 5.0374
O -1.0019 1.2442 0.4875
C -1.2081 0.1994 3.5772
H -0.9524 1.4984 -3.9263
H -1.5015 1.1375 4.0394
N 0.7741 1.5065 -2.7850
C 2.8456 1.6794 -3.1886
C -0.6294 0.2965 1.1344
H 0.6475 2.4634 -0.9037
O -0.7099 -0.9768 0.7230
C -1.2052 -1.1457 -0.5917
H 0.3792 1.3891 2.6208
N 1.7132 1.1940 -3.6946
H -0.1914 -2.3043 3.0497
H 1.1723 -2.0588 4.1671
H -0.0933 -0.8251 -3.8471
O 0.9144 -0.5682 2.8076
C -0.7741 -2.3986 -1.2715
H -1.4951 -2.9029 -1.8979
H 3.3575 2.7815 -1.3114
H -2.2090 -0.7685 -0.7285
H -1.7325 -0.7197 -3.2145
C 1.2814 2.1658 -1.7207
H -1.1771 1.4771 -2.1639
H -0.1013 -3.0383 -0.7212
H 0.7823 -0.8511 -1.4337
C 2.6353 2.3030 -1.9471

Vibrational wavenumbers, cm⁻¹: 16, 29, 45, 52, 60, 75, 84, 96, 143, 184, 208, 232, 292, 309, 327, 381, 402, 444, 452, 517, 587, 632, 667, 674, 689, 712, 760, 766, 783, 836, 858, 871, 887, 888, 897, 908, 927, 934, 948, 957, 974, 980, 1000, 1038, 1043, 1055, 1059, 1075, 1096, 1108, 1114, 1119, 1145, 1158, 1182, 1202, 1213, 1222, 1236, 1254, 1268, 1278, 1304, 1313, 1323, 1339, 1341, 1354, 1360, 1366, 1386, 1392, 1412, 1442, 1444, 1484, 1492, 1492, 1501, 1506, 1508, 1530, 1556, 1783, 3026, 3039, 3066, 3068, 3070, 3094, 3096, 3124, 3128, 3129, 3140, 3146, 3164, 3176, 3243, 3250, 3262, 3280
Zero-point energy: 798 kJ/mol
Entropy at 298.15 K (vibrations below 60 cm^-1 counted as 60): 556.1 J/(mol K)
Rotational constants (GHz): 0.758, 0.238, 0.209

**O=C(O[C@@H]1C[C@@H]2CC[C@@H]2N1)c1ccccc1, C13H15NO2**

31
O=C(O[C@@H]1C[C@@H]2CC[C@@H]2N1)c1ccccc1 C13H15NO2
H -0.7459 -1.3445 1.1167
C -0.0413 3.0090 -0.0259
H -2.2402 3.5834 -0.0663
H 0.2489 4.0555 0.0115
H 0.4180 2.8831 2.1494
H 1.4803 1.8125 -1.0750
N -1.7642 1.9221 -1.2476
C 1.5284 -3.0202 -0.7596
O 1.1848 -0.6442 -2.2462
H -1.9954 2.5251 2.1186
H -1.7611 0.9661 1.3068
C 0.5207 2.2925 -1.2528
C -0.5558 1.2773 -1.6090
H -2.5762 1.3232 -1.2477
H 2.3569 -4.9363 -0.2746
H -0.4711 -3.3600 2.5296
C -1.5695 2.7268 -0.0516
C 0.0689 2.2618 1.3282
C 1.6791 -4.1519 0.0299
H 0.6769 1.3603 1.2881
C -1.4597 2.0114 1.3227
C -0.0707 -2.1328 0.8188
C 0.5304 -0.8120 -1.2434
H -0.5482 0.9525 -2.6447
H 2.0792 -2.8987 -1.6810
C 0.6516 -2.0100 -0.3674
C 0.0861 -3.2654 1.6086
H 0.6323 2.9820 -2.0886
C 0.9587 -4.2745 1.2148
H 1.0783 -5.1545 1.8309
O -0.3802 0.0601 -0.7931

Vibrational wavenumbers, cm⁻¹: 28, 38, 67, 82, 120, 146, 176, 255, 286, 326, 381, 411, 414, 428, 456, 506, 591, 624, 677, 689, 699, 722, 735, 745, 792, 819, 822, 854, 867, 874, 898, 920, 956, 960, 974, 988, 1000, 1014, 1018, 1034, 1046, 1073, 1095, 1105, 1128, 1139, 1174, 1182, 1194, 1204, 1214, 1230, 1268, 1272, 1279, 1302, 1315, 1335, 1337, 1345, 1349, 1390, 1397, 1458, 1471, 1485, 1486, 1496, 1529, 1632, 1651, 1762, 3066, 3073, 3073, 3085, 3108, 3120, 3130, 3133, 3137, 3184, 3194, 3204, 3213, 3216, 3578
Zero-point energy: 683 kJ/mol
Entropy at 298.15 K (vibrations below 60 cm^-1 counted as 60): 481.2 J/(mol K)
Rotational constants (GHz): 1.164, 0.321, 0.279

**O=C(O[C@@H]1C[C@H]2CC[C@@H]2N1)c1ccccc1, C13H15NO2**

31
O=C(O[C@@H]1C[C@H]2CC[C@@H]2N1)c1ccccc1 C13H15NO2
H -1.2152 1.8937 -1.0307
H -2.5546 -2.5714 -2.0768
C -1.0675 -0.6051 -1.1518
H 1.2964 1.1160 1.4627
C 1.4601 2.8756 2.6344
C -0.5127 1.5018 -0.2996
H -0.7460 3.2891 1.7513
C 1.1661 -3.5833 -1.8409
H 1.5387 2.0409 -0.8248
O -2.2313 -0.2800 -1.1575
H 2.4421 2.6279 3.0254
H 1.4818 -1.5905 -1.0958
C 0.9975 2.1610 1.3371
C -0.3980 2.2534 1.8727
O -0.0697 0.2168 -0.7901
C 0.7640 -2.3081 -1.4627
H -1.8388 -4.8552 -2.7630
C 0.2112 2.1874 3.2956
N -1.1312 1.3386 1.0210
C -0.5808 -1.9517 -1.5530
C 0.2304 -4.4997 -2.3096
H 2.2079 -3.8620 -1.7701
H 0.5179 3.4204 -0.3661
H -2.1300 1.4726 0.9740
C -1.1121 -4.1429 -2.3992
C 0.7633 2.3816 -0.1437
H 1.3363 3.9565 2.5940
C -1.5182 -2.8711 -2.0202
H -0.3026 2.7102 4.0977
H 0.5464 -5.4907 -2.6035
H 0.4486 1.1681 3.5931

Vibrational wavenumbers, cm⁻¹: 30, 32, 73, 87, 123, 171, 236, 247, 295, 335, 376, 411, 420, 442, 492, 517, 551, 621, 625, 671, 687, 699, 721, 771, 818, 830, 836, 862, 867, 884, 915, 940, 958, 958, 998, 1000, 1013, 1018, 1030, 1047, 1058, 1084, 1096, 1118, 1134, 1144, 1174, 1180, 1192, 1200, 1211, 1220, 1247, 1261, 1276, 1308, 1315, 1335, 1342, 1348, 1396, 1426, 1436, 1447, 1485, 1490, 1494, 1508, 1530, 1633, 1652, 1768, 2956, 3030, 3065, 3077, 3080, 3107, 3134, 3140, 3151, 3184, 3194, 3204, 3214, 3220, 3574
Zero-point energy: 685 kJ/mol
Entropy at 298.15 K (vibrations below 60 cm^-1 counted as 60): 477.0 J/(mol K)
Rotational constants (GHz): 1.370, 0.250, 0.233

**O=C(O[C@@H]1C[C@H]2CC[C@H]2N1)c1ccccc1, C13H15NO2**

31
O=C(O[C@@H]1C[C@H]2CC[C@H]2N1)c1ccccc1 C13H15NO2
N 1.4822 0.2618 -1.5302
O -0.5570 0.5110 -0.2507
H -3.1886 -0.6058 3.5774
H 0.2162 2.8937 2.7998
C 1.4271 -1.9395 -3.3979
H 2.0277 0.8164 -0.8879
O 0.6848 2.2473 0.4491
H -0.0266 1.6490 -1.8899
C -0.8583 1.2497 1.9645
C 0.3981 -1.6521 -2.2715
H -0.1031 -2.5484 -1.9161
H -0.9061 2.7207 5.0162
C -0.1585 1.4037 0.6601
H 3.4393 -1.2406 -2.6240
H 1.3270 -2.8884 -3.9191
C -1.8170 0.2596 2.1759
H -2.6089 0.9676 5.3930
C 0.1114 0.6222 -1.5651
H 2.8887 -2.8150 -2.0079
C -1.1596 2.0333 4.2221
C 2.5684 -1.8355 -2.3593
C -2.4446 0.1601 3.4118
C -0.5296 2.1354 2.9896
C -0.5377 -0.4482 -2.4328
H -2.0643 -0.4215 1.3757
H 1.6020 -1.5151 -0.3392
C -2.1177 1.0459 4.4334
H -0.5694 -0.1107 -3.4680
H 1.4546 -1.1326 -4.1276
C 1.5749 -1.1849 -1.3797
H -1.5558 -0.6390 -2.1019

Vibrational wavenumbers, cm⁻¹: 32, 33, 64, 87, 121, 141, 190, 240, 252, 321, 373, 411, 420, 445, 482, 518, 624, 647, 676, 695, 701, 721, 751, 774, 789, 824, 832, 868, 873, 874, 906, 933, 953, 959, 965, 999, 1001, 1014, 1018, 1028, 1046, 1087, 1094, 1096, 1122, 1145, 1167, 1174, 1193, 1199, 1228, 1238, 1267, 1269, 1280, 1308, 1317, 1330, 1335, 1337, 1348, 1382, 1402, 1452, 1475, 1485, 1491, 1498, 1529, 1632, 1651, 1754, 3038, 3068, 3072, 3074, 3107, 3123, 3129, 3133, 3139, 3184, 3195, 3204, 3213, 3219, 3585
Zero-point energy: 684 kJ/mol
Entropy at 298.15 K (vibrations below 60 cm^-1 counted as 60): 481.6 J/(mol K)
Rotational constants (GHz): 1.468, 0.254, 0.241